**Vibrations, computed (isolated molecules, harmonic)**

**NC(=O)[C@H](O)/C=C\[C@@H]1CO1, C6H9NO3**

Harmonic vibrations (cm^-1): 35, 72, 102, 153, 164, 286, 307, 337, 402, 408, 473, 502, 537, 621, 673, 708, 723, 746, 804, 876, 915, 950, 996, 1035, 1109, 1120, 1130, 1147, 1163, 1180, 1240, 1262, 1285, 1338, 1367, 1395, 1450, 1462, 1528, 1646, 1706, 1762, 3050, 3120, 3134, 3161, 3182, 3220, 3524, 3654, 3706
Zero-point energy: 399.9 kJ/mol
Entropy at 298.15 K (vibrations below 60 cm^-1 counted as 60): 412.0 J/(mol K)
Rotational constants (GHz): 2.398, 0.901, 0.737

**CN(C)[C@H]1C[C@H](C=O)CO1, C7H13NO2**

Harmonic vibrations (cm^-1): 45, 76, 109, 147, 198, 235, 244, 276, 344, 363, 400, 458, 574, 595, 700, 741, 810, 844, 908, 938, 954, 971, 993, 1064, 1073, 1100, 1115, 1120, 1135, 1190, 1193, 1234, 1241, 1268, 1316, 1324, 1351, 1376, 1383, 1418, 1428, 1440, 1476, 1485, 1493, 1506, 1515, 1529, 1530, 1784, 2916, 2985, 2988, 3009, 3062, 3084, 3084, 3086, 3090, 3098, 3126, 3129, 3150
Zero-point energy: 525.3 kJ/mol
Entropy at 298.15 K (vibrations below 60 cm^-1 counted as 60): 415.9 J/(mol K)
Rotational constants (GHz): 2.745, 0.861, 0.805

**C1C[C@@H]2CSC[C@H]12, C6H10S**

Harmonic vibrations (cm^-1): 101, 179, 336, 345, 513, 554, 679, 727, 739, 776, 823, 853, 877, 914, 965, 984, 1028, 1058, 1065, 1106, 1149, 1163, 1222, 1230, 1253, 1264, 1271, 1290, 1295, 1337, 1338, 1468, 1476, 1482, 1494, 3047, 3049, 3064, 3068, 3077, 3089, 3112, 3113, 3116, 3133
Zero-point energy: 390.1 kJ/mol
Entropy at 298.15 K (vibrations below 60 cm^-1 counted as 60): 333.2 J/(mol K)
Rotational constants (GHz): 3.675, 2.177, 1.817

**CP(C)/C=C/c1cccc(Cc2ccccc2)c1, C17H19P**

Harmonic vibrations (cm^-1): 1, 13, 21, 43, 54, 75, 82, 174, 195, 201, 206, 231, 237, 250, 287, 302, 317, 332, 410, 437, 445, 471, 538, 562, 590, 628, 635, 688, 702, 711, 721, 738, 771, 790, 813, 823, 833, 843, 860, 892, 895, 923, 925, 931, 948, 968, 986, 988, 991, 1004, 1005, 1016, 1019, 1050, 1099, 1112, 1171, 1172, 1185, 1199, 1203, 1226, 1229, 1269, 1293, 1313, 1326, 1331, 1343, 1346, 1356, 1370, 1466, 1467, 1472, 1476, 1481, 1482, 1493, 1518, 1533, 1625, 1633, 1651, 1654, 1662, 3023, 3025, 3033, 3074, 3105, 3110, 3111, 3129, 3130, 3135, 3169, 3171, 3172, 3175, 3178, 3186, 3195, 3200, 3207
Zero-point energy: 809.0 kJ/mol
Entropy at 298.15 K (vibrations below 60 cm^-1 counted as 60): 575.5 J/(mol K)
Rotational constants (GHz): 0.427, 0.219, 0.161

**CC(C)(C)CCCS, C7H16S**

Harmonic vibrations (cm^-1): 46, 73, 108, 135, 211, 234, 252, 272, 279, 288, 336, 366, 410, 444, 492, 712, 736, 774, 804, 901, 940, 950, 954, 959, 1012, 1029, 1072, 1085, 1103, 1158, 1224, 1268, 1272, 1293, 1321, 1340, 1351, 1398, 1402, 1403, 1430, 1480, 1481, 1487, 1493, 1493, 1506, 1515, 1515, 1525, 2702, 3002, 3022, 3025, 3029, 3039, 3044, 3056, 3086, 3097, 3098, 3101, 3104, 3108, 3112, 3114
Zero-point energy: 568.7 kJ/mol
Entropy at 298.15 K (vibrations below 60 cm^-1 counted as 60): 428.7 J/(mol K)
Rotational constants (GHz): 3.830, 0.602, 0.594

**CCC/C=C\c1cccc(N)c1, C11H15N**

Harmonic vibrations (cm^-1): 34, 45, 99, 126, 146, 224, 239, 246, 276, 287, 367, 419, 435, 473, 494, 537, 587, 648, 680, 710, 742, 757, 761, 810, 880, 888, 897, 913, 958, 982, 998, 1008, 1014, 1069, 1092, 1122, 1133, 1137, 1184, 1190, 1250, 1286, 1296, 1304, 1329, 1343, 1349, 1385, 1416, 1444, 1491, 1496, 1503, 1507, 1517, 1530, 1634, 1653, 1668, 1696, 3021, 3031, 3034, 3061, 3089, 3108, 3115, 3134, 3157, 3173, 3176, 3184, 3200, 3561, 3663
Zero-point energy: 618.5 kJ/mol
Entropy at 298.15 K (vibrations below 60 cm^-1 counted as 60): 452.1 J/(mol K)
Rotational constants (GHz): 1.399, 0.570, 0.425